**Computed enthalpies of isomers (gas phase, 298.15 K, ±0.9 kJ/mol)**

**C12H9F3N4O4**

isomer: ΔH relative to the lowest isomer listed (kJ/mol)
CC(=O)NC(F)(F)n1nc(/C(F)=N/O)c2c(C(=O)O)cccc21: 0
CC(=O)NC(F)(F)n1nc(/C(F)=N\O)c2c(C(=O)O)cccc21: 4

**C6H8N2O2S**

C[S@](=O)c1cc([C@H]2CO2)n[nH]1: 0
C[S@](=O)c1cc([C@@H]2CO2)n[nH]1: 1

**C5H5N3**

N#CC/C=N/CC#N: 0
N#CC/C=N\CC#N: 12

**C5H9BrF3N3**

N[C@H]1CNCN[C@]1(Br)C(F)(F)F: 0
N[C@H]1CNCN[C@@]1(Br)C(F)(F)F: 6